**Isomers (computed, gas phase, 298.15 K)**

C13H22F2N2O2 (±0.3 kcal/mol)

| isomer | ΔH relative to the lowest isomer listed (kcal/mol) |
| --- | --- |
| C[C@@]1(NN)CC[C@@H]2CC[C@@]3(F)[C@@H](F)[C@H](O)CCO[C@]213 | 0.0 |
| C[C@@]1(NN)CC[C@H]2CC[C@@]3(F)[C@@H](F)[C@@H](O)CCO[C@@]213 | 8.3 |
| C[C@@]1(NN)CC[C@H]2CC[C@@]3(F)[C@@H](F)[C@H](O)CCO[C@]213 | 9.9 |
| C[C@@]1(NN)CC[C@H]2CC[C@@]3(F)[C@@H](F)[C@@H](O)CCO[C@]213 | 11.2 |

C4H7NO3 (±0.18 kcal/mol)

| isomer | ΔH relative to the lowest isomer listed (kcal/mol) |
| --- | --- |
| NC[C@@H]1O[C@H]1C(=O)O | 0.0 |
| NC[C@@H]1O[C@@H]1C(=O)O | 0.0 |

C6H7F3O2 (±0.5 kcal/mol)

| isomer | ΔH relative to the lowest isomer listed (kcal/mol) |
| --- | --- |
| O=C1OC[C@@H](C(F)F)[C@@H]1CF | 0.0 |
| CCC(=O)CC(=O)C(F)(F)F | 5.5 |
| CC(=O)O[C@@H]1C[C@H]1C(F)(F)F | 7.2 |
| C=C[C@@H](O)C(=O)CC(F)(F)F | 13.3 |